Computed conformers (isolated molecules, atoms numbered as in the SMILES, hydrogens last, ±0.4 kJ/mol)

**C=C(CO/C=C\C(C)=O)[C@@H]1CO1**

conformer,shape,ΔE (kJ/mol)
1,C1-C2-C3-O4 -126°; C2-C3-O4-C5 70°; C3-O4-C5-C6 -164°; C5-C6-C7-C8 1°; C1-C2-C10-C11 72°,0.00
2,C1-C2-C3-O4 -125°; C2-C3-O4-C5 -176°; C3-O4-C5-C6 179°; C5-C6-C7-C8 0°; C1-C2-C10-C11 71°,3.64
3,C1-C2-C3-O4 -2°; C2-C3-O4-C5 -80°; C3-O4-C5-C6 176°; C5-C6-C7-C8 -1°; C1-C2-C10-C11 71°,6.12

**NC(=O)[C@@H]1CCC=C1C1CC1**

conformer,shape,ΔE (kJ/mol)
1,H12-N1-C2-O3 -8°; N1-C2-C4-C5 79°; C7-C8-C9-C10 136°,0.00
2,H12-N1-C2-O3 8°; N1-C2-C4-C5 -141°; C7-C8-C9-C10 -25°,5.69
3,H12-N1-C2-O3 -172°; N1-C2-C4-C5 -157°; C7-C8-C9-C10 97°,6.65
4,H12-N1-C2-O3 169°; N1-C2-C4-C5 -142°; C7-C8-C9-C10 -22°,7.31
5,H12-N1-C2-O3 -176°; N1-C2-C4-C5 -102°; C7-C8-C9-C10 29°,10.59

**C=C[C@@H](O)C[C@@H]1CO[C@H]2[C@H]1C[C@@H](Cc1nnn[nH]1)CC[C@H]2P(C)C**

conformer,shape,ΔE (kJ/mol)
1,C1-C2-C3-O4 125°; C2-C3-O4-H29 -56°; C2-C3-C5-C6 -63°; C3-C5-C6-C7 -74°; C11-C12-C13-C14 49°,0.00
2,C1-C2-C3-O4 -7°; C2-C3-O4-H29 -59°; C2-C3-C5-C6 -62°; C3-C5-C6-C7 -72°; C11-C12-C13-C14 -52°,14.68
3,C1-C2-C3-O4 115°; C2-C3-O4-H29 53°; C2-C3-C5-C6 177°; C3-C5-C6-C7 -65°; C11-C12-C13-C14 -28°,15.46
4,C1-C2-C3-O4 121°; C2-C3-O4-H29 -54°; C2-C3-C5-C6 -180°; C3-C5-C6-C7 -62°; C11-C12-C13-C14 71°,16.23
5,C1-C2-C3-O4 115°; C2-C3-O4-H29 -52°; C2-C3-C5-C6 69°; C3-C5-C6-C7 -74°; C11-C12-C13-C14 -52°,19.09

**C=C[C@@H](O)C[C@@H]1CO[C@H]2[C@H]1C[C@H](Cc1nnn[nH]1)CC[C@@H]2P(C)C**

conformer,shape,ΔE (kJ/mol)
1,C1-C2-C3-O4 -1°; C2-C3-O4-H29 -170°; C2-C3-C5-C6 176°; C3-C5-C6-C7 63°; C11-C12-C13-C14 58°; hydrogen bond O4-H···O8 1.91 Å,0.00
2,C1-C2-C3-O4 102°; C2-C3-O4-H29 35°; C2-C3-C5-C6 163°; C3-C5-C6-C7 180°; C11-C12-C13-C14 59°; hydrogen bond N18-H···O4 1.92 Å,1.85
3,C1-C2-C3-O4 -3°; C2-C3-O4-H29 -91°; C2-C3-C5-C6 161°; C3-C5-C6-C7 179°; C11-C12-C13-C14 61°; hydrogen bond O4-H···N15 2.08 Å,6.10
4,C1-C2-C3-O4 120°; C2-C3-O4-H29 -51°; C2-C3-C5-C6 -178°; C3-C5-C6-C7 -62°; C11-C12-C13-C14 52°,10.42
5,C1-C2-C3-O4 9°; C2-C3-O4-H29 -61°; C2-C3-C5-C6 -81°; C3-C5-C6-C7 -175°; C11-C12-C13-C14 62°,11.99

**C#CCCCl**

conformer,shape,ΔE (kJ/mol)
1,C2-C3-C4-Cl5 -180°,0.00
2,C2-C3-C4-Cl5 66°,3.96

10
C#CCCCl conformer 1, 0.00 kJ/mol
C -1.5345 1.1347 -1.3602
C -0.5385 0.6469 -0.8894
C 0.6395 0.0345 -0.2787
C 0.2611 -0.6658 1.0173
Cl 1.7042 -1.3998 1.7643
H -2.4025 1.5700 -1.7886
H 1.0834 -0.6852 -0.9660
H 1.3922 0.7952 -0.0741
H -0.1530 0.0339 1.7359
H -0.4517 -1.4644 0.8395

10
C#CCCCl conformer 2, 3.96 kJ/mol
C 1.4723 1.5657 -0.8094
C 0.8448 0.5572 -0.6102
C 0.0854 -0.6608 -0.3413
C -0.8650 -0.5180 0.8361
Cl -2.1695 0.6438 0.4852
H 2.0185 2.4576 -0.9906
H 0.7785 -1.4742 -0.1159
H -0.4770 -0.9491 -1.2290
H -1.3420 -1.4677 1.0574
H -0.3460 -0.1546 1.7175

**C=C/C=C/C=C/C(C)C**

conformer,shape,ΔE (kJ/mol)
1,C1-C2-C3-C4 180°; C3-C4-C5-C6 -180°; C5-C6-C7-C8 -119°,0.00
2,C1-C2-C3-C4 179°; C3-C4-C5-C6 179°; C5-C6-C7-C8 -3°,1.21
3,C1-C2-C3-C4 -180°; C3-C4-C5-C6 30°; C5-C6-C7-C8 119°,13.03
4,C1-C2-C3-C4 -30°; C3-C4-C5-C6 179°; C5-C6-C7-C8 -122°,13.13
5,C1-C2-C3-C4 32°; C3-C4-C5-C6 32°; C5-C6-C7-C8 -120°,25.61